# Conformers of C[S@@](=O)[N@]1C[C@H]1c1cccs1, computed (isolated molecules, atoms numbered as in the SMILES, hydrogens last, from a machine-learned potential, ±0.1 kcal/mol)

| conformer | shape | ΔE (kcal/mol) |
| --- | --- | --- |
| 1 | C1-S2-N4-C5 -88°; C5-C6-C7-C8 -124° | 0.00 |
| 2 | C1-S2-N4-C5 -87°; C5-C6-C7-C8 65° | 0.59 |